**Geometry (computed, gas phase, Å, at the energy minimum)**

23
C10H10O2S
C 0.016 -2.663 -2.339
H 1.046 0.316 -0.102
C -1.175 -2.667 0.175
O 2.081 2.569 0.296
H -0.375 -4.772 -2.359
C -1.063 -3.848 -0.545
C -0.464 -3.851 -1.802
C -0.686 -1.489 -0.374
H 1.739 3.665 3.321
C -0.098 -1.469 -1.631
O -0.868 -0.342 0.374
H 1.453 4.886 0.988
C -0.121 1.838 0.787
H -1.632 -2.639 1.154
H -0.296 4.553 0.925
S 0.508 4.136 3.091
C 0.973 2.820 0.736
C 0.669 4.196 1.284
H -1.440 -4.767 -0.121
C 0.089 0.606 0.313
H -1.076 2.117 1.208
H 0.248 -0.540 -2.061
H 0.471 -2.655 -3.318
SMILES: O=C(/C=C/Oc1ccccc1)CS